## Geometry, computed (gas phase, Å, at the energy minimum)

50
C17H31NO
H -0.169 -1.500 -3.332
H -0.118 2.456 0.494
C -3.692 2.327 0.954
H 3.865 -2.284 -2.594
C 0.858 -1.283 -3.037
C 0.041 -1.420 0.755
H -1.657 3.592 3.509
C 2.543 -1.387 -1.176
H -2.250 0.816 -0.925
H -3.502 2.894 -1.108
H -1.951 0.301 1.379
H -1.514 1.142 3.582
C 0.136 -0.785 -0.651
H 2.904 -0.424 -1.539
H 3.791 -5.492 -2.063
H -0.853 -0.836 -1.115
H -3.783 2.420 3.104
C -1.787 3.025 2.585
H -0.303 -0.844 2.805
C -0.974 0.765 1.541
H 4.903 -4.246 -2.662
H -2.395 3.736 -0.061
H -1.294 3.615 1.810
H -1.358 2.135 -1.647
H 0.882 -2.097 0.920
C 3.521 -3.623 -1.094
C -1.059 1.697 2.754
H 0.854 -2.646 -1.390
H -3.667 3.975 2.316
C 4.403 -4.638 -1.779
H 1.054 -0.232 -3.258
C -3.281 2.953 2.292
H 1.515 -1.885 -3.666
O 2.945 -3.869 -0.047
H -4.730 2.609 0.772
H -3.693 1.239 1.025
C 1.076 -1.588 -1.561
H 0.989 0.043 2.034
C -1.759 1.768 -0.698
H -0.033 1.918 3.066
C -2.841 2.755 -0.250
C -0.008 -0.374 1.864
H 0.636 1.141 -1.522
C -0.569 1.493 0.231
N 3.411 -2.420 -1.712
H 2.655 -1.406 -0.093
H 1.460 0.793 -0.018
H 5.148 -4.985 -1.067
H -0.858 -2.038 0.804
C 0.502 0.695 -0.533

Structure: CC(=O)NC[C@H](C)[C@H]1CC[C@H]2CCCCCC[C@@H]2C1

50
C17H31NO
N -0.344 3.483 1.280
H 1.227 1.939 3.517
H -0.286 -4.747 -0.442
H -3.055 0.174 -0.214
C 0.071 -3.010 -1.639
H 1.828 -2.791 1.836
H 0.075 3.264 3.773
C 0.853 3.042 1.746
H -0.312 -3.286 0.495
C -2.988 2.762 0.080
C -2.180 0.077 -0.857
C -1.635 -1.343 -0.747
H -0.667 -3.537 -2.249
O 1.775 2.726 1.012
C 0.220 -3.788 -0.315
H 1.011 -3.069 -2.197
C -1.121 1.119 -0.495
H 1.692 0.265 0.484
H -1.042 4.597 -0.326
C -1.650 2.555 -0.628
C 2.575 -1.668 0.165
H -3.792 2.209 -0.399
C 1.362 -0.717 0.141
H -3.267 3.818 0.075
C 0.701 -0.521 -1.232
H 1.495 -0.605 -1.982
H -2.936 2.429 1.119
C 0.979 2.964 3.248
C 1.652 -4.088 0.132
H 2.247 -4.357 -0.747
H -0.842 0.966 0.556
C -0.381 -1.545 -1.595
H 0.624 -1.053 0.875
H -1.420 -1.549 0.304
H 3.347 -3.378 1.201
H -0.175 1.056 -2.411
H -1.052 3.720 1.950
C 0.115 0.890 -1.367
C 2.370 -2.988 0.905
H 0.307 3.514 -0.654
H -2.516 0.262 -1.885
H -1.795 2.757 -1.696
H 1.633 -4.976 0.767
H 0.896 1.610 -1.122
H 1.805 3.599 3.559
H 3.403 -1.144 0.645
H -0.670 -1.301 -2.626
C -0.642 3.599 -0.134
H -2.400 -2.062 -1.051
H 2.907 -1.875 -0.856

Structure: CC(=O)NC[C@H](C)[C@H]1CC[C@@H]2CCCCCC[C@@H]2C1

23
C9H13N
H -0.300 -1.401 2.558
C 0.236 -0.256 -1.188
H -0.038 -0.443 -2.228
H 1.336 1.587 -1.934
H 2.023 -1.441 -1.063
C 1.068 -1.460 0.885
H -0.978 -2.098 1.095
H 1.526 -2.392 1.219
H 1.351 1.346 -0.174
H -0.226 0.828 1.497
C -1.026 0.220 -0.417
C -0.329 -1.301 1.473
H -1.977 -0.183 -0.764
H 0.531 -2.357 -0.979
C -0.684 1.654 -0.916
H -1.139 1.841 -1.887
H -1.866 0.237 1.563
N -1.158 3.670 0.677
C -0.956 2.784 -0.039
C -0.896 0.063 1.096
C 0.783 1.185 -1.089
H 1.702 -0.649 1.254
C 1.016 -1.437 -0.640

Structure: N#C[C@H]1C[C@H]2CCCC[C@H]21

23
C9H13N
H -2.350 -0.471 -0.704
C 1.903 -0.561 0.710
C 0.345 -0.435 -0.749
H 2.389 0.164 -1.294
C 1.671 -1.842 1.365
H -0.967 -0.632 1.690
H 0.951 1.300 0.328
H -1.337 2.152 0.473
C -1.884 0.512 -0.815
H -2.619 1.144 1.110
H -2.596 1.135 -1.358
C 0.608 0.288 0.567
N 1.459 -2.859 1.875
H -0.816 -0.172 -2.578
H -0.165 1.314 -1.884
C 1.863 -0.682 -0.854
C -0.595 0.339 -1.640
H -0.447 0.909 2.374
C -1.663 1.114 0.585
C -0.618 0.373 1.440
H 2.214 -1.613 -1.292
H -0.119 -1.397 -0.505
H 2.771 -0.082 1.155

Structure: N#C[C@H]1C[C@@H]2CCCC[C@H]21

23
C9H13N
C 0.701 -0.656 0.364
H -1.653 0.807 1.908
H 0.207 2.499 1.704
H -2.678 -0.027 -0.251
H 1.169 -1.550 0.777
H 0.836 0.241 2.287
H 0.291 2.164 -0.013
C 2.324 -1.131 -1.575
H -1.261 -1.714 0.610
H 0.040 -2.558 -1.342
C -0.764 -0.984 -0.028
H 2.027 0.840 1.150
N 3.352 -1.564 -1.883
H -1.389 0.765 -1.127
C -1.406 1.266 0.946
C 0.050 1.719 0.958
C -0.226 -1.504 -1.380
H 0.887 0.378 -1.566
H -2.069 2.122 0.821
C -1.629 0.266 -0.183
C 1.029 -0.620 -1.154
H -0.817 -1.304 -2.271
C 0.980 0.545 1.247

Structure: N#C[C@H]1C[C@@H]2CCCC[C@@H]21

21
C9H7NO4
C 2.392 -0.657 2.714
H -0.858 -0.953 -1.445
H 0.919 1.398 1.691
C 0.519 -1.918 -0.116
H 2.870 -1.625 2.927
H -2.910 2.198 -2.711
N 1.342 -1.857 0.932
O -0.288 -3.457 -1.736
C 1.463 -0.678 1.549
C 0.782 0.470 1.156
C -0.072 0.388 0.063
C 0.414 -3.250 -0.776
C -0.806 1.618 -0.363
C -0.210 -0.830 -0.591
H -2.957 2.916 -1.075
H -1.629 3.323 -2.175
C -2.320 2.542 -1.871
O -0.695 2.683 0.186
O 2.604 0.332 3.372
H 1.032 -4.034 -0.313
O -1.592 1.391 -1.418

Structure: COC(=O)c1cc(C=O)nc(C=O)c1